Computed conformers (gas phase, atoms numbered as in the SMILES, hydrogens last, machine-learned potential, ±0.4 kJ/mol)

C#C/C=C\[C@@H](OC=C)C(C)(C)C:

| conformer | shape | ΔE (kJ/mol) |
| --- | --- | --- |
| 1 | C3-C4-C5-O6 135°; C4-C5-O6-C7 -77°; C5-O6-C7-C8 0°; C4-C5-C9-C10 -179° | 0.0 |
| 2 | C3-C4-C5-O6 128°; C4-C5-O6-C7 -72°; C5-O6-C7-C8 174°; C4-C5-C9-C10 180° | 5.8 |
| 3 | C3-C4-C5-O6 -24°; C4-C5-O6-C7 -74°; C5-O6-C7-C8 2°; C4-C5-C9-C10 -65° | 12.7 |

CC(=O)N(C)[C@@H]1CNC[C@H]1F:

| conformer | shape | ΔE (kJ/mol) |
| --- | --- | --- |
| 1 | C1-C2-N4-C5 -6°; C2-N4-C6-C7 67° | 0.0 |
| 2 | C1-C2-N4-C5 -2°; C2-N4-C6-C7 68° | 3.8 |
| 3 | C1-C2-N4-C5 180°; C2-N4-C6-C7 -116° | 6.7 |